A distorted molecule: computed positions (Å) and forces (eV/Å, ±0.009); atoms in the order of the SMILES, hydrogens last

OB(O)NC(=S)NC1CCC1:

Energy above the relaxed shape: 2.754 eV

O1: at (-0.705, 1.907, 3.557); force (-0.024, 1.114, 1.530)
B2: at (-1.152, 1.421, 2.440); force (-5.637, 0.996, -0.491)
O3: at (-2.593, 1.636, 2.099); force (1.983, 0.950, 2.264)
N4: at (-0.530, 0.635, 1.499); force (0.772, -1.055, -1.746)
C5: at (0.781, 0.264, 1.509); force (-2.075, -2.027, -4.280)
S6: at (1.752, 0.650, 2.648); force (3.901, 1.102, 3.774)
N7: at (1.192, -0.497, 0.435); force (-18.798, 6.952, 0.413)
C8: at (0.265, -0.852, -0.675); force (2.284, -1.027, -0.268)
C9: at (-0.079, 0.149, -1.761); force (-0.173, 0.619, -1.011)
C10: at (0.068, -0.940, -2.874); force (-0.499, -1.633, 4.457)
C11: at (1.008, -1.744, -1.813); force (-1.891, 1.911, 0.648)
H12: at (0.229, 1.715, 3.609); force (1.002, -0.144, 0.390)
H13: at (-2.968, 2.212, 2.843); force (0.789, -1.316, -1.715)
H14: at (-1.135, 0.382, 0.736); force (0.249, -0.176, -0.204)
H15: at (1.940, -0.792, 0.384); force (16.821, -6.290, -0.721)
H16: at (-0.599, -1.359, -0.278); force (-0.308, -0.257, 0.038)
H17: at (-1.010, 0.698, -1.733); force (-0.504, -0.149, 0.238)
H18: at (0.668, 0.936, -1.851); force (0.374, -0.279, -0.012)
H19: at (0.552, -0.710, -3.725); force (1.275, 0.943, -2.923)
H20: at (-0.861, -1.513, -3.036); force (0.434, 0.398, -0.022)
H21: at (0.875, -2.807, -1.708); force (0.267, -0.285, -0.133)
H22: at (2.048, -1.398, -1.851); force (-0.244, -0.345, -0.226)